Calculated conformers of COCC[C@H](F)[N+](=O)[O-] (gas phase, atoms numbered as in the SMILES, hydrogens last, ±0.4 kJ/mol)

| conformer | shape | ΔE (kJ/mol) |
| --- | --- | --- |
| 1 | C1-O2-C3-C4 178°; O2-C3-C4-C5 -61°; C3-C4-C5-F6 -63°; C4-C5-N7-O8 -77° | 0.00 |
| 2 | C1-O2-C3-C4 -173°; O2-C3-C4-C5 61°; C3-C4-C5-F6 -177°; C4-C5-N7-O8 -96° | 1.40 |
| 3 | C1-O2-C3-C4 -169°; O2-C3-C4-C5 77°; C3-C4-C5-F6 61°; C4-C5-N7-O8 -74° | 4.63 |
| 4 | C1-O2-C3-C4 180°; O2-C3-C4-C5 -176°; C3-C4-C5-F6 60°; C4-C5-N7-O8 -73° | 6.21 |
| 5 | C1-O2-C3-C4 77°; O2-C3-C4-C5 62°; C3-C4-C5-F6 54°; C4-C5-N7-O8 125° | 8.43 |